Calculated conformers (isolated molecules, atoms numbered as in the SMILES, hydrogens last, machine-learned potential, ±0.1 kcal/mol)

**O=C(O)[C@@H]1CO[C@H](O[N+](=O)[O-])C1**

conformer  shape                                                                    energy above the lowest (kcal/mol)
1          O1-C2-O3-H13 0°; O1-C2-C4-C5 110°; O6-C7-O8-N9 73°; C7-O8-N9-O10 -168°   0.00
2          O1-C2-O3-H13 2°; O1-C2-C4-C5 -19°; O6-C7-O8-N9 71°; C7-O8-N9-O10 12°     0.11
3          O1-C2-O3-H13 2°; O1-C2-C4-C5 -32°; O6-C7-O8-N9 170°; C7-O8-N9-O10 -7°    1.25
4          O1-C2-O3-H13 -1°; O1-C2-C4-C5 130°; O6-C7-O8-N9 172°; C7-O8-N9-O10 175°  1.32

**O=C(O)[C@@H]1CO[C@@H]([N+](=O)[O-])C1**

conformer  shape                                                  energy above the lowest (kcal/mol)
1          O1-C2-O3-H12 -1°; O1-C2-C4-C5 105°; O6-C7-N8-O9 -154°  0.00
2          O1-C2-O3-H12 -1°; O1-C2-C4-C5 110°; O6-C7-N8-O9 30°    0.27
3          O1-C2-O3-H12 1°; O1-C2-C4-C5 35°; O6-C7-N8-O9 27°      0.31
4          O1-C2-O3-H12 1°; O1-C2-C4-C5 -70°; O6-C7-N8-O9 -153°   1.79

**O=C(O)[C@@H]1CO[C@H]([N+](=O)[O-])C1**

conformer  shape                                                                                     energy above the lowest (kcal/mol)
1          O1-C2-O3-H12 -2°; O1-C2-C4-C5 136°; O6-C7-N8-O9 153°                                      0.00
2          O1-C2-O3-H12 2°; O1-C2-C4-C5 -39°; O6-C7-N8-O9 154°                                       0.50
3          O1-C2-O3-H12 0°; O1-C2-C4-C5 112°; O6-C7-N8-O9 -24°                                       0.61
4          O1-C2-O3-H12 0°; O1-C2-C4-C5 -6°; O6-C7-N8-O9 162°                                        1.26
5          O1-C2-O3-H12 -180°; O1-C2-C4-C5 -119°; O6-C7-N8-O9 115°; hydrogen bond O3-H···O10 1.87 Å  3.42

**O=C(OO)[C@@H]1C[C@H](S)CO1**

conformer  shape                                                                                                 energy above the lowest (kcal/mol)
1          O1-C2-O3-O4 -2°; C2-O3-O4-H11 3°; O1-C2-C5-C6 71°; C6-C7-S8-H16 -59°; hydrogen bond O4-H···O1 1.85 Å  0.00
2          O1-C2-O3-O4 -3°; C2-O3-O4-H11 3°; O1-C2-C5-C6 81°; C6-C7-S8-H16 -58°; hydrogen bond O4-H···O1 1.86 Å  0.32
3          O1-C2-O3-O4 -2°; C2-O3-O4-H11 3°; O1-C2-C5-C6 82°; C6-C7-S8-H16 174°; hydrogen bond O4-H···O1 1.86 Å  0.42
4          O1-C2-O3-O4 1°; C2-O3-O4-H11 0°; O1-C2-C5-C6 -63°; C6-C7-S8-H16 -70°; hydrogen bond O4-H···O1 1.83 Å  0.66
5          O1-C2-O3-O4 -2°; C2-O3-O4-H11 3°; O1-C2-C5-C6 77°; C6-C7-S8-H16 74°; hydrogen bond O4-H···O1 1.86 Å   0.91